**Geometry and vibrations, computed (isolated molecules, Å, at the energy minimum)**

N#CCOCC=O, C4H5NO2

12
N#CCOCC=O C4H5NO2
N 1.5721 -2.3748 -0.7608
C 1.4803 -1.2316 -0.6168
C 1.3088 0.2199 -0.4129
O 0.6429 0.4996 0.7970
C -0.6622 -0.0087 0.8655
C -1.6530 0.6773 -0.0431
O -1.3706 1.5448 -0.8295
H 0.7808 0.6378 -1.2696
H 2.2878 0.6850 -0.3407
H -0.6963 -1.0862 0.6550
H -0.9997 0.1251 1.8941
H -2.6909 0.3119 0.0619

Vibrational wavenumbers, cm⁻¹: 45, 130, 192, 200, 286, 350, 379, 592, 722, 772, 853, 906, 997, 1041, 1120, 1197, 1285, 1324, 1379, 1402, 1412, 1470, 1501, 1794, 2291, 2930, 2994, 3079, 3090, 3142
Zero-point energy: 55.6 kcal/mol
Entropy at 298.15 K (vibrations below 60 cm^-1 counted as 60): 353.2 J/(mol K)
Rotational constants (GHz): 5.386, 1.595, 1.581

C#CON[C@](C)(CO)[C@](C)(CN)c1nc(N)n[nH]1, C10H18N6O2

36
C#CON[C@](C)(CO)[C@](C)(CN)c1nc(N)n[nH]1 C10H18N6O2
C -3.1811 2.8247 -0.9065
C -2.0171 2.8903 -0.6096
O -0.7610 2.9753 -0.2674
N -0.0868 1.7239 -0.6473
C 0.3440 1.0226 0.5875
C -0.7883 0.9874 1.6097
C 1.5151 1.8067 1.2061
O 2.4814 2.1986 0.2597
C 0.6902 -0.4433 0.1205
C 1.3041 -1.2607 1.2596
C 1.6326 -0.5432 -1.1083
N 3.0384 -0.2571 -0.7959
C -0.5799 -1.1406 -0.3140
N -0.9295 -2.3707 0.0376
C -2.0947 -2.5572 -0.6401
N -2.8408 -3.7101 -0.4966
N -2.4840 -1.5409 -1.3868
N -1.4824 -0.6436 -1.1689
H -4.2086 2.7826 -1.1638
H 0.7702 2.1112 -1.0442
H -1.0427 1.9967 1.9217
H -0.4685 0.4362 2.4916
H -1.6845 0.5144 1.2151
H 1.1015 2.7253 1.6212
H 1.9543 1.2416 2.0318
H 2.9129 1.3827 -0.0645
H 1.5106 -2.2705 0.9087
H 0.6196 -1.3558 2.0973
H 2.2283 -0.8086 1.6127
H 1.3091 0.1467 -1.8868
H 1.5057 -1.5528 -1.5092
H 3.5728 -0.2217 -1.6544
H 3.4331 -1.0072 -0.2440
H -2.2750 -4.5152 -0.2892
H -3.4750 -3.8669 -1.2616
H -1.5239 0.2990 -1.5214

Vibrational wavenumbers, cm⁻¹: 29, 40, 53, 76, 98, 113, 155, 168, 193, 225, 237, 244, 258, 276, 290, 299, 310, 336, 346, 356, 362, 385, 400, 406, 414, 440, 501, 525, 532, 588, 591, 632, 641, 664, 673, 740, 760, 786, 808, 829, 848, 877, 914, 931, 938, 988, 1012, 1025, 1039, 1043, 1068, 1088, 1092, 1098, 1121, 1155, 1175, 1182, 1193, 1242, 1246, 1268, 1299, 1320, 1362, 1394, 1407, 1418, 1422, 1430, 1484, 1490, 1495, 1502, 1505, 1515, 1520, 1529, 1531, 1560, 1590, 1656, 1657, 2214, 3022, 3037, 3059, 3066, 3098, 3099, 3134, 3142, 3150, 3156, 3421, 3446, 3476, 3508, 3577, 3587, 3622, 3686
Zero-point energy: 188.6 kcal/mol
Entropy at 298.15 K (vibrations below 60 cm^-1 counted as 60): 571.8 J/(mol K)
Rotational constants (GHz): 0.542, 0.375, 0.262

CS[C@H]1CC[C@]23CCC[C@H](C=O)C[C@@H]2[C@](O)(P(C)C)CN[C@H]3N1, C17H31N2O2PS

54
CS[C@H]1CC[C@]23CCC[C@H](C=O)C[C@@H]2[C@](O)(P(C)C)CN[C@H]3N1 C17H31N2O2PS
C -0.2025 3.4560 4.4813
S 1.1965 2.4096 4.0421
C 0.6813 1.9063 2.3892
C 1.8551 1.1854 1.7181
C 1.4532 0.5319 0.3889
C 0.2075 -0.3508 0.5646
C 0.4785 -1.4965 1.5524
C 1.5871 -2.4702 1.1571
C 1.3542 -3.2795 -0.1182
C 1.6086 -2.5366 -1.4378
C 3.0830 -2.2108 -1.5275
O 3.5563 -1.1619 -1.8905
C 0.7079 -1.3337 -1.7790
C -0.3608 -0.9913 -0.7420
C -1.5785 -0.2391 -1.3392
O -2.2023 -1.0577 -2.3352
P -1.1692 1.4765 -2.0332
C -2.8436 2.0244 -2.5621
C -0.5223 1.0894 -3.7151
C -2.6723 -0.1696 -0.2466
N -2.1468 -0.0417 1.1201
C -0.8568 0.6107 1.1321
N -0.5538 1.1237 2.4531
H -0.0459 3.7828 5.5063
H -1.1282 2.8925 4.4119
H -0.2459 4.3271 3.8309
H 0.4502 2.8092 1.8160
H 2.6566 1.9050 1.5475
H 2.2509 0.4310 2.4028
H 1.2308 1.3144 -0.3424
H 2.3035 -0.0232 -0.0042
H -0.4559 -2.0442 1.6961
H 0.7508 -1.0963 2.5295
H 2.5413 -1.9387 1.0834
H 1.7060 -3.1763 1.9816
H 2.0273 -4.1414 -0.1058
H 0.3441 -3.6916 -0.1191
H 1.4809 -3.2941 -2.2220
H 3.7475 -3.0480 -1.2386
H 0.2178 -1.5639 -2.7253
H 1.3478 -0.4715 -1.9660
H -0.8307 -1.9308 -0.4357
H -1.6712 -1.0259 -3.1338
H -3.4078 2.4233 -1.7222
H -2.7103 2.8308 -3.2834
H -3.4050 1.2148 -3.0285
H 0.4592 0.6251 -3.6728
H -0.4133 2.0449 -4.2287
H -1.1989 0.4764 -4.3158
H -3.3792 0.6288 -0.4836
H -3.2123 -1.1131 -0.3347
H -2.7823 0.5117 1.6800
H -0.8509 1.5023 0.4891
H -0.4368 0.3644 3.1153

Vibrational wavenumbers, cm⁻¹: 32, 43, 52, 60, 71, 82, 89, 127, 129, 136, 150, 170, 199, 212, 214, 223, 225, 241, 253, 260, 275, 292, 293, 314, 326, 328, 342, 353, 382, 393, 412, 442, 449, 464, 484, 499, 536, 560, 584, 601, 630, 640, 660, 696, 717, 723, 740, 784, 794, 830, 834, 846, 860, 866, 875, 891, 906, 915, 921, 939, 956, 967, 976, 979, 983, 998, 1004, 1015, 1026, 1060, 1072, 1083, 1090, 1099, 1122, 1126, 1135, 1162, 1171, 1188, 1196, 1201, 1208, 1236, 1242, 1256, 1261, 1276, 1291, 1300, 1306, 1316, 1317, 1330, 1334, 1350, 1352, 1355, 1361, 1370, 1379, 1385, 1389, 1392, 1407, 1410, 1420, 1424, 1426, 1455, 1468, 1470, 1471, 1483, 1486, 1489, 1491, 1492, 1496, 1500, 1506, 1516, 1519, 1524, 1778, 2906, 2956, 2988, 3016, 3018, 3020, 3022, 3028, 3029, 3032, 3035, 3036, 3041, 3048, 3053, 3064, 3075, 3077, 3084, 3090, 3100, 3101, 3110, 3120, 3136, 3138, 3150, 3156, 3502, 3529, 3832
Zero-point energy: 296.9 kcal/mol
Entropy at 298.15 K (vibrations below 60 cm^-1 counted as 60): 683.9 J/(mol K)
Rotational constants (GHz): 0.272, 0.188, 0.141

CS[C@H]1CC[C@]23CCC[C@@H](C=O)C[C@H]2[C@](O)(P(C)C)CN[C@H]3N1, C17H31N2O2PS

54
CS[C@H]1CC[C@]23CCC[C@@H](C=O)C[C@H]2[C@](O)(P(C)C)CN[C@H]3N1 C17H31N2O2PS
C 1.4575 0.3402 5.2210
S 1.5036 -1.4407 4.9434
C 0.8892 -1.5358 3.2460
C -0.5253 -1.0059 3.0717
C -0.9568 -1.0649 1.6061
C 0.0144 -0.3025 0.6836
C 0.0990 1.1936 1.0404
C -1.2226 1.9011 1.3306
C -2.1451 2.0893 0.1339
C -2.6321 0.7973 -0.5340
C -3.8265 1.1667 -1.3858
O -3.9279 0.9775 -2.5734
C -1.5830 0.1217 -1.4061
C -0.3320 -0.5690 -0.8087
C 0.8463 -0.3260 -1.7975
O 1.0238 1.0902 -1.9272
P 0.4642 -1.2056 -3.4363
C -0.4724 0.0447 -4.4071
C 2.0764 -0.9828 -4.3051
C 2.1597 -0.9190 -1.2694
N 2.4573 -0.5551 0.1038
C 1.3732 -0.9927 0.9513
N 1.7799 -0.8337 2.3366
H 1.9226 0.8547 4.3840
H 0.4419 0.6982 5.3701
H 2.0331 0.5256 6.1244
H 0.8792 -2.6199 3.0508
H -1.2022 -1.5966 3.6890
H -0.5671 0.0230 3.4308
H -0.9763 -2.1117 1.2843
H -1.9772 -0.7023 1.5235
H 0.7340 1.2870 1.9227
H 0.6025 1.7219 0.2303
H -1.7676 1.3864 2.1255
H -0.9871 2.8924 1.7247
H -1.6359 2.6875 -0.6277
H -3.0143 2.6691 0.4602
H -3.0423 0.1346 0.2342
H -4.6456 1.6628 -0.8301
H -2.0955 -0.6088 -2.0334
H -1.2427 0.9038 -2.0820
H -0.5044 -1.6501 -0.8613
H 1.6934 1.2428 -2.5996
H -1.5295 0.0379 -4.1560
H -0.0813 1.0535 -4.2694
H -0.3695 -0.2314 -5.4569
H 2.4477 0.0458 -4.2860
H 1.9161 -1.2538 -5.3483
H 2.8398 -1.6449 -3.9036
H 2.1256 -2.0106 -1.3323
H 2.9819 -0.5822 -1.9008
H 2.5536 0.4524 0.1766
H 1.2240 -2.0611 0.7096
H 2.7224 -1.1944 2.4290

Vibrational wavenumbers, cm⁻¹: 41, 54, 60, 66, 80, 92, 108, 124, 139, 160, 179, 190, 199, 214, 220, 232, 236, 239, 257, 259, 270, 281, 296, 303, 316, 327, 331, 357, 371, 396, 411, 433, 439, 443, 473, 496, 520, 555, 592, 599, 638, 688, 694, 709, 717, 728, 769, 792, 810, 818, 840, 845, 863, 873, 894, 896, 904, 906, 919, 923, 938, 957, 971, 973, 982, 994, 1016, 1024, 1033, 1052, 1071, 1080, 1087, 1105, 1116, 1136, 1140, 1152, 1171, 1180, 1186, 1206, 1226, 1233, 1254, 1261, 1271, 1283, 1292, 1312, 1317, 1323, 1327, 1336, 1340, 1347, 1350, 1360, 1364, 1367, 1373, 1388, 1394, 1398, 1404, 1408, 1416, 1421, 1431, 1450, 1464, 1469, 1475, 1476, 1482, 1483, 1486, 1490, 1493, 1497, 1500, 1511, 1512, 1519, 1775, 2893, 2904, 2939, 3004, 3008, 3012, 3016, 3027, 3028, 3032, 3032, 3048, 3050, 3055, 3056, 3057, 3070, 3091, 3100, 3100, 3106, 3112, 3115, 3132, 3138, 3141, 3149, 3150, 3500, 3515, 3807
Zero-point energy: 297.1 kcal/mol
Entropy at 298.15 K (vibrations below 60 cm^-1 counted as 60): 676.5 J/(mol K)
Rotational constants (GHz): 0.346, 0.154, 0.119

COC(CF)(Cc1ccc([N+](=O)[O-])cc1)OC, C11H14FNO4

31
COC(CF)(Cc1ccc([N+](=O)[O-])cc1)OC C11H14FNO4
C 0.3548 -2.7326 2.8610
O -0.4236 -2.2884 1.7599
C 0.0346 -1.1310 1.1189
C 1.4973 -1.2155 0.7066
F 1.6736 -2.2824 -0.1558
C -0.8923 -0.9834 -0.0929
C -0.5205 0.1432 -1.0143
C -0.7986 1.4715 -0.6842
C -0.4350 2.5097 -1.5297
C 0.2127 2.2007 -2.7156
N 0.5986 3.2920 -3.6177
O 1.1597 2.9931 -4.6616
O 0.3357 4.4344 -3.2705
C 0.5056 0.8963 -3.0785
C 0.1349 -0.1273 -2.2170
O 0.0262 -0.0113 1.9751
C -1.1858 0.2145 2.6754
H 1.2633 -3.2331 2.5249
H 0.6164 -1.9067 3.5237
H -0.2624 -3.4452 3.3995
H 2.1321 -1.3618 1.5771
H 1.7876 -0.3004 0.1956
H -0.8564 -1.9301 -0.6276
H -1.9094 -0.8640 0.2789
H -1.2995 1.7008 0.2452
H -0.6426 3.5397 -1.2874
H 1.0101 0.7007 -4.0113
H 0.3627 -1.1520 -2.4769
H -2.0107 0.4507 2.0008
H -1.4661 -0.6493 3.2766
H -1.0026 1.0672 3.3216

Vibrational wavenumbers, cm⁻¹: 23, 42, 50, 62, 90, 110, 132, 147, 169, 180, 193, 246, 265, 294, 304, 350, 356, 388, 418, 426, 438, 488, 529, 595, 631, 643, 664, 708, 755, 800, 824, 850, 863, 872, 885, 948, 984, 996, 1023, 1037, 1082, 1088, 1122, 1128, 1134, 1165, 1184, 1187, 1198, 1202, 1225, 1235, 1240, 1278, 1316, 1336, 1347, 1358, 1386, 1422, 1447, 1471, 1477, 1487, 1506, 1509, 1512, 1525, 1533, 1538, 1584, 1651, 1655, 3030, 3033, 3076, 3090, 3101, 3103, 3130, 3146, 3150, 3152, 3192, 3204, 3234, 3235
Zero-point energy: 154.7 kcal/mol
Entropy at 298.15 K (vibrations below 60 cm^-1 counted as 60): 547.1 J/(mol K)
Rotational constants (GHz): 1.118, 0.225, 0.202

C1CC[C@H]2OCN[C@@H]2C1, C7H13NO

22
C1CC[C@H]2OCN[C@@H]2C1 C7H13NO
C -1.7726 0.8356 -0.5646
C -0.9487 1.8192 0.2754
C -0.0033 1.1231 1.2656
C 0.8156 0.1469 0.4673
O 1.7297 -0.6568 1.1939
C 2.1161 -1.6101 0.2122
N 0.9397 -1.8773 -0.6368
C -0.0573 -0.8816 -0.2201
C -0.9076 -0.2114 -1.2783
H -2.3692 1.3893 -1.2903
H -2.4789 0.3158 0.0892
H -0.3513 2.4424 -0.3960
H -1.6179 2.4920 0.8123
H -0.5693 0.5874 2.0308
H 0.6330 1.8524 1.7669
H 1.3734 0.6968 -0.3077
H 2.4789 -2.5040 0.7136
H 2.9132 -1.1798 -0.4001
H 0.5933 -2.8071 -0.4529
H -0.7251 -1.3002 0.5437
H -0.2576 0.2598 -2.0196
H -1.5342 -0.9324 -1.8044

Vibrational wavenumbers, cm⁻¹: 115, 178, 236, 323, 337, 370, 428, 481, 534, 609, 710, 806, 827, 848, 872, 898, 940, 958, 991, 1016, 1062, 1076, 1089, 1110, 1134, 1144, 1178, 1190, 1237, 1255, 1271, 1278, 1317, 1339, 1354, 1372, 1381, 1389, 1397, 1419, 1440, 1449, 1493, 1494, 1503, 1512, 1544, 2944, 2983, 3017, 3024, 3029, 3038, 3044, 3082, 3084, 3091, 3100, 3113, 3559
Zero-point energy: 125.8 kcal/mol
Entropy at 298.15 K (vibrations below 60 cm^-1 counted as 60): 355.8 J/(mol K)
Rotational constants (GHz): 3.103, 1.436, 1.058